# Bond lengths and angles, calculated (isolated molecules, atoms numbered as in the SMILES, hydrogens last)

## COC(=O)c1cnccc1C#Cc1ccsc1O

{"bond": "C1-O2", "length_angstrom": 1.434}
{"bond": "O2-C3", "length_angstrom": 1.336}
{"bond": "C3=O4", "length_angstrom": 1.211}
{"bond": "C3-C5", "length_angstrom": 1.483}
{"bond": "C5:C6", "length_angstrom": 1.398}
{"bond": "C6:N7", "length_angstrom": 1.330}
{"bond": "N7:C8", "length_angstrom": 1.338}
{"bond": "C8:C9", "length_angstrom": 1.383}
{"bond": "C9:C10", "length_angstrom": 1.400}
{"bond": "C10-C11", "length_angstrom": 1.417}
{"bond": "C11#C12", "length_angstrom": 1.214}
{"bond": "C12-C13", "length_angstrom": 1.410}
{"bond": "C13:C14", "length_angstrom": 1.433}
{"bond": "C14:C15", "length_angstrom": 1.357}
{"bond": "C15:S16", "length_angstrom": 1.728}
{"bond": "S16:C17", "length_angstrom": 1.718}
{"bond": "C17-O18", "length_angstrom": 1.332}
{"bond": "C10:C5", "length_angstrom": 1.408}
{"bond": "C17:C13", "length_angstrom": 1.380}
{"bond": "C1-H19", "length_angstrom": 1.086}
{"bond": "C1-H20", "length_angstrom": 1.083}
{"bond": "C1-H21", "length_angstrom": 1.086}
{"bond": "C6-H22", "length_angstrom": 1.080}
{"bond": "C8-H23", "length_angstrom": 1.082}
{"bond": "C9-H24", "length_angstrom": 1.080}
{"bond": "C14-H25", "length_angstrom": 1.078}
{"bond": "C15-H26", "length_angstrom": 1.076}
{"bond": "O18-H27", "length_angstrom": 0.975}

{"angle": "C1-O2-C3", "value_degrees": 114.7}
{"angle": "O2-C3-O4", "value_degrees": 122.1}
{"angle": "O2-C3-C5", "value_degrees": 112.2}
{"angle": "O4-C3-C5", "value_degrees": 125.7}
{"angle": "C3-C5-C6", "value_degrees": 119.9}
{"angle": "C3-C5-C10", "value_degrees": 121.8}
{"angle": "C6-C5-C10", "value_degrees": 118.3}
{"angle": "C5-C6-N7", "value_degrees": 124.6}
{"angle": "C6-N7-C8", "value_degrees": 116.5}
{"angle": "N7-C8-C9", "value_degrees": 124.0}
{"angle": "C8-C9-C10", "value_degrees": 119.6}
{"angle": "C9-C10-C11", "value_degrees": 119.6}
{"angle": "C9-C10-C5", "value_degrees": 117.0}
{"angle": "C11-C10-C5", "value_degrees": 123.4}

## COC(=O)c1cnccc1O[C@H](B(O)OC#N)C(C)=O

{"bond": "C1-O2", "length_angstrom": 1.436}
{"bond": "O2-C3", "length_angstrom": 1.333}
{"bond": "C3=O4", "length_angstrom": 1.213}
{"bond": "C3-C5", "length_angstrom": 1.485}
{"bond": "C5:C6", "length_angstrom": 1.395}
{"bond": "C6:N7", "length_angstrom": 1.332}
{"bond": "N7:C8", "length_angstrom": 1.335}
{"bond": "C8:C9", "length_angstrom": 1.389}
{"bond": "C9:C10", "length_angstrom": 1.390}
{"bond": "C10-O11", "length_angstrom": 1.344}
{"bond": "O11-C12", "length_angstrom": 1.431}
{"bond": "C12-B13", "length_angstrom": 1.594}
{"bond": "B13-O14", "length_angstrom": 1.325}
{"bond": "B13-O15", "length_angstrom": 1.394}
{"bond": "O15-C16", "length_angstrom": 1.296}
{"bond": "C16#N17", "length_angstrom": 1.158}
{"bond": "C12-C18", "length_angstrom": 1.522}
{"bond": "C18-C19", "length_angstrom": 1.502}
{"bond": "C18=O20", "length_angstrom": 1.208}
{"bond": "C10:C5", "length_angstrom": 1.401}
{"bond": "C1-H21", "length_angstrom": 1.083}
{"bond": "C1-H22", "length_angstrom": 1.086}
{"bond": "C1-H23", "length_angstrom": 1.086}
{"bond": "C6-H24", "length_angstrom": 1.081}
{"bond": "C8-H25", "length_angstrom": 1.082}
{"bond": "C9-H26", "length_angstrom": 1.080}
{"bond": "C12-H27", "length_angstrom": 1.094}
{"bond": "O14-H28", "length_angstrom": 0.976}
{"bond": "C19-H29", "length_angstrom": 1.090}
{"bond": "C19-H30", "length_angstrom": 1.090}
{"bond": "C19-H31", "length_angstrom": 1.085}

{"angle": "C1-O2-C3", "value_degrees": 114.8}
{"angle": "O2-C3-O4", "value_degrees": 122.5}
{"angle": "O2-C3-C5", "value_degrees": 111.7}
{"angle": "O4-C3-C5", "value_degrees": 125.8}
{"angle": "C3-C5-C6", "value_degrees": 120.9}
{"angle": "C3-C5-C10", "value_degrees": 121.4}
{"angle": "C6-C5-C10", "value_degrees": 117.6}
{"angle": "C5-C6-N7", "value_degrees": 124.4}
{"angle": "C6-N7-C8", "value_degrees": 116.6}
{"angle": "N7-C8-C9", "value_degrees": 124.5}
{"angle": "C8-C9-C10", "value_degrees": 118.0}
{"angle": "C9-C10-O11", "value_degrees": 124.0}
{"angle": "C9-C10-C5", "value_degrees": 118.9}
{"angle": "O11-C10-C5", "value_degrees": 117.1}

## COC(=O)c1cncn1C

{"bond": "C1-O2", "length_angstrom": 1.431}
{"bond": "O2-C3", "length_angstrom": 1.341}
{"bond": "C3=O4", "length_angstrom": 1.211}
{"bond": "C3-C5", "length_angstrom": 1.456}
{"bond": "C5:C6", "length_angstrom": 1.377}
{"bond": "C6:N7", "length_angstrom": 1.362}
{"bond": "N7:C8", "length_angstrom": 1.320}
{"bond": "C8:N9", "length_angstrom": 1.350}
{"bond": "N9-C10", "length_angstrom": 1.451}
{"bond": "N9:C5", "length_angstrom": 1.380}
{"bond": "C1-H11", "length_angstrom": 1.083}
{"bond": "C1-H12", "length_angstrom": 1.087}
{"bond": "C1-H13", "length_angstrom": 1.087}
{"bond": "C6-H14", "length_angstrom": 1.075}
{"bond": "C8-H15", "length_angstrom": 1.077}
{"bond": "C10-H16", "length_angstrom": 1.085}
{"bond": "C10-H17", "length_angstrom": 1.087}
{"bond": "C10-H18", "length_angstrom": 1.085}

{"angle": "C1-O2-C3", "value_degrees": 114.2}
{"angle": "O2-C3-O4", "value_degrees": 123.7}
{"angle": "O2-C3-C5", "value_degrees": 111.2}
{"angle": "O4-C3-C5", "value_degrees": 125.1}
{"angle": "C3-C5-C6", "value_degrees": 131.4}
{"angle": "C3-C5-N9", "value_degrees": 123.0}
{"angle": "C6-C5-N9", "value_degrees": 105.6}
{"angle": "C5-C6-N7", "value_degrees": 110.6}
{"angle": "C6-N7-C8", "value_degrees": 104.6}
{"angle": "N7-C8-N9", "value_degrees": 113.1}
{"angle": "C8-N9-C10", "value_degrees": 125.6}
{"angle": "C8-N9-C5", "value_degrees": 106.1}
{"angle": "C10-N9-C5", "value_degrees": 128.3}

## COC(=O)c1cnn(C(C)=O)n1

{"bond": "C1-O2", "length_angstrom": 1.434}
{"bond": "O2-C3", "length_angstrom": 1.331}
{"bond": "C3=O4", "length_angstrom": 1.206}
{"bond": "C3-C5", "length_angstrom": 1.475}
{"bond": "C5:C6", "length_angstrom": 1.411}
{"bond": "C6:N7", "length_angstrom": 1.320}
{"bond": "N7:N8", "length_angstrom": 1.339}
{"bond": "N8-C9", "length_angstrom": 1.439}
{"bond": "C9-C10", "length_angstrom": 1.496}
{"bond": "C9=O11", "length_angstrom": 1.194}
{"bond": "N8:N12", "length_angstrom": 1.331}
{"bond": "N12:C5", "length_angstrom": 1.325}
{"bond": "C1-H13", "length_angstrom": 1.083}
{"bond": "C1-H14", "length_angstrom": 1.086}
{"bond": "C1-H15", "length_angstrom": 1.086}
{"bond": "C6-H16", "length_angstrom": 1.075}
{"bond": "C10-H17", "length_angstrom": 1.087}
{"bond": "C10-H18", "length_angstrom": 1.088}
{"bond": "C10-H19", "length_angstrom": 1.084}

{"angle": "C1-O2-C3", "value_degrees": 114.1}
{"angle": "O2-C3-O4", "value_degrees": 125.0}
{"angle": "O2-C3-C5", "value_degrees": 112.7}
{"angle": "O4-C3-C5", "value_degrees": 122.3}
{"angle": "C3-C5-C6", "value_degrees": 126.9}
{"angle": "C3-C5-N12", "value_degrees": 124.4}
{"angle": "C6-C5-N12", "value_degrees": 108.8}
{"angle": "C5-C6-N7", "value_degrees": 108.8}
{"angle": "C6-N7-N8", "value_degrees": 103.4}
{"angle": "N7-N8-C9", "value_degrees": 122.4}
{"angle": "N7-N8-N12", "value_degrees": 115.8}
{"angle": "C9-N8-N12", "value_degrees": 121.8}
{"angle": "N8-C9-C10", "value_degrees": 114.0}
{"angle": "N8-C9-O11", "value_degrees": 119.5}

## COC(=O)c1cnnc(B(O)O)c1C(N)=O

{"bond": "C1-O2", "length_angstrom": 1.436}
{"bond": "O2-C3", "length_angstrom": 1.332}
{"bond": "C3=O4", "length_angstrom": 1.204}
{"bond": "C3-C5", "length_angstrom": 1.494}
{"bond": "C5:C6", "length_angstrom": 1.394}
{"bond": "C6:N7", "length_angstrom": 1.327}
{"bond": "N7:N8", "length_angstrom": 1.328}
{"bond": "N8:C9", "length_angstrom": 1.345}
{"bond": "C9-B10", "length_angstrom": 1.610}
{"bond": "B10-O11", "length_angstrom": 1.351}
{"bond": "B10-O12", "length_angstrom": 1.345}
{"bond": "C9:C13", "length_angstrom": 1.408}
{"bond": "C13-C14", "length_angstrom": 1.503}
{"bond": "C14-N15", "length_angstrom": 1.351}
{"bond": "C14=O16", "length_angstrom": 1.219}
{"bond": "C13:C5", "length_angstrom": 1.385}
{"bond": "C1-H17", "length_angstrom": 1.087}
{"bond": "C1-H18", "length_angstrom": 1.086}
{"bond": "C1-H19", "length_angstrom": 1.083}
{"bond": "C6-H20", "length_angstrom": 1.081}
{"bond": "O11-H21", "length_angstrom": 0.964}
{"bond": "O12-H22", "length_angstrom": 0.966}
{"bond": "N15-H23", "length_angstrom": 1.003}
{"bond": "N15-H24", "length_angstrom": 1.005}

{"angle": "C1-O2-C3", "value_degrees": 114.7}
{"angle": "O2-C3-O4", "value_degrees": 125.2}
{"angle": "O2-C3-C5", "value_degrees": 111.2}
{"angle": "O4-C3-C5", "value_degrees": 123.6}
{"angle": "C3-C5-C6", "value_degrees": 118.3}
{"angle": "C3-C5-C13", "value_degrees": 124.1}
{"angle": "C6-C5-C13", "value_degrees": 117.6}
{"angle": "C5-C6-N7", "value_degrees": 123.3}
{"angle": "C6-N7-N8", "value_degrees": 118.8}
{"angle": "N7-N8-C9", "value_degrees": 122.2}
{"angle": "N8-C9-B10", "value_degrees": 110.9}
{"angle": "N8-C9-C13", "value_degrees": 120.4}
{"angle": "B10-C9-C13", "value_degrees": 128.6}
{"angle": "C9-B10-O11", "value_degrees": 116.3}

## COC(=O)c1cnnc(C(N)=O)c1

{"bond": "C1-O2", "length_angstrom": 1.435}
{"bond": "O2-C3", "length_angstrom": 1.334}
{"bond": "C3=O4", "length_angstrom": 1.205}
{"bond": "C3-C5", "length_angstrom": 1.491}
{"bond": "C5:C6", "length_angstrom": 1.398}
{"bond": "C6:N7", "length_angstrom": 1.328}
{"bond": "N7:N8", "length_angstrom": 1.333}
{"bond": "N8:C9", "length_angstrom": 1.328}
{"bond": "C9-C10", "length_angstrom": 1.506}
{"bond": "C10-N11", "length_angstrom": 1.345}
{"bond": "C10=O12", "length_angstrom": 1.217}
{"bond": "C9:C13", "length_angstrom": 1.395}
{"bond": "C13:C5", "length_angstrom": 1.376}
{"bond": "C1-H14", "length_angstrom": 1.086}
{"bond": "C1-H15", "length_angstrom": 1.083}
{"bond": "C1-H16", "length_angstrom": 1.086}
{"bond": "C6-H17", "length_angstrom": 1.080}
{"bond": "N11-H18", "length_angstrom": 1.002}
{"bond": "N11-H19", "length_angstrom": 1.005}
{"bond": "C13-H20", "length_angstrom": 1.079}

{"angle": "C1-O2-C3", "value_degrees": 114.4}
{"angle": "O2-C3-O4", "value_degrees": 124.6}
{"angle": "O2-C3-C5", "value_degrees": 111.8}
{"angle": "O4-C3-C5", "value_degrees": 123.6}
{"angle": "C3-C5-C6", "value_degrees": 118.8}
{"angle": "C3-C5-C13", "value_degrees": 123.7}
{"angle": "C6-C5-C13", "value_degrees": 117.5}
{"angle": "C5-C6-N7", "value_degrees": 123.7}
{"angle": "C6-N7-N8", "value_degrees": 118.7}
{"angle": "N7-N8-C9", "value_degrees": 120.2}
{"angle": "N8-C9-C10", "value_degrees": 117.1}
{"angle": "N8-C9-C13", "value_degrees": 123.7}
{"angle": "C10-C9-C13", "value_degrees": 119.2}
{"angle": "C9-C10-N11", "value_degrees": 114.3}